Distorted molecules, calculated positions (bohr) and forces (hartree/bohr, ±0.00018). Atoms in the order of the SMILES, hydrogens last

CC(=O)N[C@H]1CC[C@@H]([C@H]2CO2)C1:

Energy above the relaxed shape: 0.0780 hartree

C1: at (2.845, 1.433, 5.781); force (0.0244, 0.0492, -0.0176)
C2: at (3.757, 0.600, 3.192); force (-0.0288, -0.0038, 0.0245)
O3: at (5.793, -0.352, 2.840); force (0.0258, -0.0066, -0.0036)
N4: at (2.046, 0.909, 1.355); force (-0.0284, -0.0120, -0.0423)
C5: at (2.578, -0.087, -1.245); force (-0.0670, 0.0152, 0.0038)
C6: at (1.731, -2.878, -1.784); force (0.0079, 0.0519, 0.1754)
C7: at (-1.023, -2.666, -1.552); force (-0.0200, -0.0130, -0.1051)
C8: at (-1.700, -0.124, -3.103); force (-0.0606, -0.0476, 0.0161)
C9: at (-3.717, 1.417, -1.798); force (-0.0177, -0.0781, 0.0292)
C10: at (-5.659, 0.330, -0.013); force (-0.0478, -0.0102, -0.0189)
O11: at (-3.670, 1.769, 0.849); force (0.0296, 0.0185, 0.0202)
C12: at (0.600, 1.298, -3.069); force (0.1021, 0.0044, -0.0268)
H13: at (3.830, 3.318, 6.129); force (-0.0090, -0.0259, 0.0019)
H14: at (3.344, 0.112, 7.181); force (0.0084, -0.0146, 0.0160)
H15: at (0.880, 1.873, 5.848); force (-0.0159, -0.0017, -0.0015)
H16: at (0.164, 1.402, 1.650); force (0.0268, -0.0054, 0.0061)
H17: at (4.456, 0.329, -1.625); force (0.0338, 0.0052, -0.0104)
H18: at (2.654, -4.003, -0.207); force (-0.0142, 0.0056, -0.0184)
H19: at (2.525, -3.391, -3.320); force (0.0416, -0.0382, -0.1158)
H20: at (-1.839, -2.597, 0.171); force (-0.0118, 0.0039, 0.0619)
H21: at (-1.889, -4.302, -2.539); force (-0.0021, 0.0091, 0.0059)
H22: at (-2.535, -0.709, -5.020); force (0.0175, 0.0138, 0.0248)
H23: at (-4.330, 2.880, -2.826); force (-0.0198, 0.0618, -0.0321)
H24: at (-5.645, -1.750, 0.455); force (0.0007, 0.0264, -0.0047)
H25: at (-7.659, 1.301, 0.122); force (0.0427, -0.0213, -0.0028)
H26: at (1.578, 1.282, -4.906); force (-0.0033, -0.0083, -0.0014)
H27: at (0.637, 3.276, -2.779); force (-0.0148, 0.0219, 0.0154)

Bond to hydrogen, length, relaxed length, force on H away from its neighbour:
C1–H13 2.155 2.059 -0.0265
C1–H14 1.988 2.053 0.0231
C1–H15 2.015 2.056 0.0151
N4–H16 1.968 1.906 -0.0261
C5–H17 1.961 2.055 0.0355
C6–H18 2.146 2.055 -0.0226
C6–H19 1.804 2.064 0.1278
C7–H20 1.908 2.060 0.0611
C7–H21 2.098 2.056 -0.0090
C8–H22 2.171 2.063 -0.0323
C9–H23 1.890 2.051 0.0717
C10–H24 2.132 2.044 -0.0268
C10–H25 2.227 2.044 -0.0478
C12–H26 2.081 2.057 -0.0003
C12–H27 1.999 2.058 0.0236

CC(C)C(O)(O)CC(N)=O:

Energy above the relaxed shape: 0.3452 hartree

C1: at (-4.590, 0.823, -2.368); force (0.1291, -0.0717, 0.2302)
C2: at (-1.848, 1.642, -0.885); force (0.0122, -0.0336, -0.1319)
C3: at (-0.169, 2.656, -3.429); force (-0.0269, 0.1238, 0.0747)
C4: at (-0.319, -0.664, 0.082); force (-0.0480, 0.1612, 0.1581)
O5: at (-1.645, -1.707, 2.299); force (0.0394, 0.0112, -0.0008)
O6: at (-0.090, -1.977, -1.814); force (0.0980, -0.1846, -0.0465)
C7: at (2.135, 0.367, 1.506); force (0.0524, -0.0033, -0.0737)
C8: at (3.762, -1.995, 2.591); force (-0.1138, 0.4667, 0.2581)
N9: at (4.332, -1.167, 5.149); force (0.0519, -0.1260, -0.0267)
O10: at (3.819, -3.450, 1.269); force (0.0674, -0.3975, -0.2499)
H11: at (-5.448, 0.009, -0.664); force (-0.0173, 0.0043, -0.0037)
H12: at (-5.490, 2.135, -2.923); force (-0.1137, 0.1732, -0.0882)
H13: at (-4.053, -0.641, -3.188); force (0.0350, -0.1194, -0.1034)
H14: at (-2.363, 2.990, 0.347); force (-0.0035, 0.0502, 0.0468)
H15: at (-1.540, 4.078, -4.457); force (0.0256, -0.0167, 0.0243)
H16: at (0.045, 1.414, -4.858); force (0.0196, -0.0537, -0.0336)
H17: at (1.731, 3.982, -2.894); force (-0.0517, -0.0442, -0.0175)
H18: at (-2.948, -2.578, 1.575); force (-0.0491, -0.0317, -0.0154)
H19: at (1.323, -3.467, -0.886); force (-0.0512, 0.0480, -0.0540)
H20: at (2.219, 1.701, 3.058); force (-0.0242, 0.0150, -0.0138)
H21: at (3.184, 1.118, -0.482); force (-0.0136, -0.0120, 0.0636)
H22: at (3.637, 0.188, 6.209); force (-0.0188, 0.0155, -0.0044)
H23: at (4.814, -2.815, 6.094); force (0.0014, 0.0254, 0.0078)

Bond to hydrogen, length, relaxed length, force on H away from its neighbour:
C1–H11 2.074 2.060 0.0024
C1–H12 1.685 2.060 0.2246
C1–H13 1.762 2.057 0.1580
C2–H14 1.897 2.066 0.0670
C3–H15 2.227 2.059 -0.0376
C3–H16 1.905 2.059 0.0624
C3–H17 2.378 2.057 -0.0699
O5–H18 1.726 1.813 0.0595
O6–H19 2.253 1.837 -0.0861
C7–H20 2.048 2.057 -0.0017
C7–H21 2.370 2.056 -0.0632
N9–H22 1.855 1.894 0.0158
N9–H23 1.960 1.898 -0.0173

COC/C=C/[C@H]1C[C@H]1C(F)(F)F:

Energy above the relaxed shape: 0.0135 hartree

C1: at (-3.795, 3.353, -2.536); force (0.0254, -0.1064, 0.0469)
O2: at (-3.394, 1.705, -4.598); force (0.0004, -0.0022, 0.0000)
C3: at (-2.973, -0.811, -3.812); force (0.0001, -0.0001, -0.0001)
C4: at (-0.501, -1.147, -2.474); force (-0.0001, -0.0003, 0.0001)
C5: at (-0.281, -2.169, -0.184); force (0.0003, 0.0005, -0.0006)
C6: at (2.158, -2.633, 1.122); force (0.0002, -0.0002, 0.0003)
C7: at (4.365, -0.878, 0.851); force (-0.0001, 0.0000, 0.0000)
C8: at (3.032, -1.084, 3.351); force (0.0000, -0.0003, 0.0004)
C9: at (1.520, 1.078, 4.336); force (-0.0002, -0.0006, -0.0001)
F10: at (-0.528, 0.281, 5.604); force (0.0004, 0.0002, -0.0002)
F11: at (0.704, 2.641, 2.527); force (0.0001, 0.0002, 0.0000)
F12: at (2.885, 2.466, 5.957); force (-0.0001, 0.0001, 0.0001)
H13: at (-5.385, 2.712, -1.381); force (0.0003, -0.0016, 0.0010)
H14: at (-2.127, 3.498, -1.333); force (0.0002, -0.0019, 0.0011)
H15: at (-4.178, 4.978, -3.229); force (-0.0266, 0.1124, -0.0484)
H16: at (-4.521, -1.455, -2.592); force (0.0002, 0.0001, -0.0003)
H17: at (-2.999, -1.933, -5.538); force (0.0000, -0.0002, -0.0001)
H18: at (1.170, -0.516, -3.483); force (0.0000, 0.0001, 0.0001)
H19: at (-1.973, -2.782, 0.801); force (-0.0003, -0.0002, 0.0002)
H20: at (2.625, -4.616, 1.328); force (0.0000, 0.0002, 0.0000)
H21: at (4.046, 0.838, -0.204); force (0.0001, -0.0001, 0.0000)
H22: at (6.243, -1.658, 0.719); force (-0.0001, 0.0000, 0.0000)
H23: at (3.967, -2.085, 4.864); force (-0.0001, 0.0003, -0.0004)

Bond to hydrogen, length, relaxed length, force on H away from its neighbour:
C1–H13 2.067 2.067 0.0008
C1–H14 2.062 2.062 0.0007
C1–H15 1.808 2.053 0.1252
C3–H16 2.074 2.074 -0.0004
C3–H17 2.059 2.059 0.0002
C4–H18 2.051 2.051 0.0000
C5–H19 2.052 2.052 0.0004
C6–H20 2.048 2.048 -0.0002
C7–H21 2.039 2.039 -0.0001
C7–H22 2.038 2.038 -0.0001
C8–H23 2.041 2.041 -0.0005

CC(=O)O[C@H]1C(=O)NC(=O)[C@H]1c1ccc(C)cc1:

Energy above the relaxed shape: 0.2515 hartree

C1: at (1.639, -2.175, 5.399); force (0.0042, 0.0837, 0.0528)
C2: at (1.025, -3.464, 3.205); force (-0.0321, -0.0155, -0.0542)
O3: at (2.150, -4.850, 1.885); force (0.0617, -0.0441, -0.0187)
O4: at (-1.257, -2.854, 2.483); force (-0.0913, 0.0159, -0.0218)
C5: at (-2.262, -3.956, 0.198); force (0.0556, 0.0040, -0.0572)
C6: at (-4.944, -3.461, -0.367); force (-0.0998, -0.0403, 0.1325)
O7: at (-6.512, -3.925, 1.437); force (0.0367, 0.0199, -0.0682)
N8: at (-5.561, -2.563, -2.670); force (0.0141, -0.0007, -0.0564)
C9: at (-3.311, -2.325, -4.258); force (-0.0233, -0.0171, 0.1536)
O10: at (-3.178, -1.862, -6.342); force (-0.0011, 0.0213, -0.1191)
C11: at (-1.318, -2.534, -2.293); force (0.1327, -0.0185, -0.0076)
C12: at (0.039, 0.246, -1.829); force (0.0781, -0.1816, -0.0524)
C13: at (-1.196, 2.134, -1.130); force (-0.2574, -0.0950, -0.0128)
C14: at (-0.239, 4.082, -0.343); force (0.1193, 0.2861, 0.0765)
C15: at (2.399, 4.637, -0.361); force (-0.0013, -0.1088, -0.0164)
C16: at (3.648, 7.008, 0.200); force (0.0063, -0.0250, 0.0722)
C17: at (3.906, 2.300, -1.113); force (0.0507, 0.2353, 0.0765)
C18: at (2.732, 0.450, -1.810); force (-0.0577, -0.2373, -0.0644)
H19: at (3.358, -2.752, 6.187); force (0.0194, -0.0132, 0.0168)
H20: at (1.901, -0.069, 4.967); force (-0.0013, -0.0275, -0.0030)
H21: at (0.019, -2.041, 6.679); force (0.0077, -0.0107, 0.0025)
H22: at (-1.571, -6.067, -0.067); force (-0.0234, 0.0441, 0.0136)
H23: at (-7.245, -2.652, -3.630); force (0.0042, -0.0015, 0.0235)
H24: at (0.312, -4.042, -3.072); force (-0.0372, 0.0504, 0.0120)
H25: at (-3.598, 1.730, -0.912); force (0.0689, 0.0204, -0.0082)
H26: at (-1.203, 5.980, 0.085); force (-0.0034, -0.0376, -0.0010)
H27: at (3.299, 8.101, -1.291); force (0.0012, 0.0545, -0.0609)
H28: at (2.785, 7.918, 1.827); force (-0.0042, 0.0025, 0.0024)
H29: at (5.625, 6.768, 0.733); force (-0.0005, 0.0013, -0.0112)
H30: at (5.891, 2.434, -0.999); force (0.0202, -0.0006, -0.0002)
H31: at (4.120, -1.349, -2.120); force (-0.0471, 0.0354, -0.0010)

Bond to hydrogen, length, relaxed length, force on H away from its neighbour:
C1–H19 1.977 2.049 0.0274
C1–H20 2.166 2.061 -0.0263
C1–H21 2.069 2.052 -0.0052
C5–H22 2.237 2.060 -0.0505
N8–H23 1.940 1.906 -0.0152
C11–H24 2.353 2.054 -0.0620
C13–H25 2.445 2.048 -0.0718
C14–H26 2.171 2.044 -0.0316
C16–H27 1.881 2.060 0.0797
C16–H28 2.054 2.056 0.0048
C16–H29 2.062 2.056 -0.0035
C17–H30 1.993 2.044 0.0201
C18–H31 2.293 2.043 -0.0561

CO[C@H]1C(=O)OC[C@@H]1O:

Energy above the relaxed shape: 0.0756 hartree

C1: at (-0.411, 4.716, 0.686); force (-0.0172, -0.0400, -0.0588)
O2: at (1.178, 2.535, -0.024); force (-0.0386, 0.0003, 0.0122)
C3: at (-0.269, 0.248, 0.234); force (0.0479, 0.0235, -0.0234)
C4: at (-1.832, -0.495, -1.840); force (-0.1535, 0.1138, -0.1012)
O5: at (-3.455, 0.994, -3.046); force (0.0854, -0.0656, 0.0532)
O6: at (-1.957, -2.893, -2.231); force (-0.0070, -0.0380, 0.0021)
C7: at (-0.154, -4.186, -0.563); force (0.0141, -0.0061, -0.0801)
C8: at (1.385, -1.951, 0.041); force (0.0901, -0.0077, 0.0845)
O9: at (2.794, -2.465, 2.376); force (-0.0443, -0.0539, -0.0139)
H10: at (-1.014, 4.492, 2.512); force (-0.0174, -0.0065, 0.0462)
H11: at (0.598, 6.340, 0.509); force (0.0423, 0.0408, -0.0016)
H12: at (-2.025, 5.051, -0.633); force (0.0092, -0.0168, 0.0099)
H13: at (-1.468, 0.105, 1.785); force (-0.0160, 0.0065, 0.0404)
H14: at (-1.053, -5.052, 0.978); force (-0.0121, -0.0114, 0.0189)
H15: at (0.721, -5.547, -2.031); force (-0.0071, 0.0154, 0.0396)
H16: at (2.898, -1.598, -1.222); force (0.0034, 0.0047, -0.0292)
H17: at (3.831, -1.232, 3.031); force (0.0208, 0.0411, 0.0011)

Bond to hydrogen, length, relaxed length, force on H away from its neighbour:
C1–H10 1.936 2.067 0.0497
C1–H11 1.920 2.050 0.0569
C1–H12 2.111 2.055 -0.0159
C3–H13 1.966 2.078 0.0412
C7–H14 1.983 2.060 0.0251
C7–H15 2.185 2.049 -0.0390
C8–H16 2.002 2.067 0.0218
O9–H17 1.739 1.814 0.0420

C=C[C@H](O)C(C)=O:

Energy above the relaxed shape: 0.1260 hartree

C1: at (4.173, -0.785, 0.367); force (0.0328, -0.1014, 0.0458)
C2: at (1.904, -0.050, -0.495); force (0.0988, 0.0065, -0.0459)
C3: at (0.212, 1.490, 0.847); force (-0.0477, -0.0263, 0.0812)
O4: at (0.991, 1.791, 3.576); force (-0.0761, -0.0442, -0.0028)
C5: at (-2.198, -0.301, 0.649); force (-0.1006, 0.0413, 0.0233)
C6: at (-3.303, -0.466, -2.218); force (0.1503, -0.0009, 0.0422)
O7: at (-3.638, -0.892, 2.494); force (0.0711, 0.0120, -0.0573)
H8: at (4.551, -1.077, 2.551); force (-0.0086, 0.0185, -0.0470)
H9: at (5.362, -2.496, -0.721); force (-0.0287, 0.0611, 0.0179)
H10: at (2.128, 0.226, -2.524); force (-0.0236, -0.0097, -0.0049)
H11: at (-0.162, 3.242, -0.142); force (-0.0052, 0.0076, 0.0079)
H12: at (-0.468, 0.673, 4.687); force (0.0570, 0.0483, -0.0531)
H13: at (-2.267, -2.164, -2.922); force (-0.0143, 0.0188, -0.0108)
H14: at (-2.882, 1.343, -3.148); force (0.0177, -0.0105, -0.0022)
H15: at (-5.107, -0.491, -2.373); force (-0.1231, -0.0212, 0.0057)

Bond to hydrogen, length, relaxed length, force on H away from its neighbour:
C1–H8 2.236 2.041 -0.0498
C1–H9 2.351 2.040 -0.0673
C2–H10 2.060 2.047 0.0010
C3–H11 2.046 2.077 0.0036
O4–H12 2.148 1.828 -0.0913
C6–H13 2.110 2.061 -0.0185
C6–H14 2.077 2.058 -0.0046
C6–H15 1.811 2.050 0.1224

FC(F)/C(=C/c1cccs1)C1CC1:

Energy above the relaxed shape: 0.0542 hartree

F1: at (-0.176, 6.308, 1.277); force (0.0001, -0.0002, -0.0003)
C2: at (0.844, 4.943, -0.636); force (-0.0004, -0.0001, 0.0003)
F3: at (3.411, 5.251, -0.456); force (0.0003, 0.0001, 0.0000)
C4: at (0.194, 2.193, -0.476); force (-0.0001, 0.0009, 0.0004)
C5: at (-1.007, 1.326, 1.585); force (-0.0016, 0.0004, 0.0026)
C6: at (-1.750, -1.240, 2.184); force (0.0024, 0.0236, 0.0007)
C7: at (-3.125, -1.904, 4.291); force (-0.0017, 0.0271, 0.0079)
C8: at (-3.556, -4.535, 4.501); force (-0.0537, 0.0780, 0.1005)
C9: at (-2.489, -5.450, 2.612); force (0.0319, -0.2387, -0.0943)
S10: at (-0.974, -3.909, 0.465); force (0.0179, 0.0372, -0.0218)
C11: at (0.894, 0.606, -2.679); force (0.0000, -0.0006, -0.0002)
C12: at (3.503, -0.538, -2.899); force (0.0001, -0.0003, 0.0001)
C13: at (2.695, 1.483, -4.708); force (-0.0006, -0.0008, -0.0001)
H14: at (0.255, 5.801, -2.412); force (0.0000, 0.0001, 0.0000)
H15: at (-1.510, 2.682, 3.032); force (0.0003, 0.0005, -0.0005)
H16: at (-3.786, -0.521, 5.638); force (0.0008, 0.0025, -0.0008)
H17: at (-4.591, -5.410, 6.021); force (0.0021, -0.0034, -0.0042)
H18: at (-2.518, -7.862, 2.231); force (0.0016, 0.0729, 0.0102)
H19: at (-0.623, -0.594, -3.349); force (0.0001, 0.0003, -0.0004)
H20: at (4.846, -0.012, -1.457); force (0.0001, 0.0000, 0.0001)
H21: at (3.636, -2.461, -3.565); force (0.0001, 0.0002, -0.0002)
H22: at (3.574, 3.310, -4.516); force (0.0002, 0.0003, 0.0002)
H23: at (2.253, 0.936, -6.621); force (0.0000, -0.0001, 0.0000)

Bond to hydrogen, length, relaxed length, force on H away from its neighbour:
C2–H14 2.058 2.058 0.0000
C5–H15 2.046 2.046 -0.0001
C7–H16 2.041 2.041 0.0009
C8–H17 2.036 2.036 -0.0027
C9–H18 2.442 2.035 -0.0736
C11–H19 2.047 2.047 -0.0001
C12–H20 2.040 2.040 0.0001
C12–H21 2.039 2.039 -0.0001
C13–H22 2.037 2.037 0.0004
C13–H23 2.038 2.038 0.0000